Calculated effects of one substituent (isolated molecules, 298.15 K, ±0.6 kcal/mol)

Bond dissociation enthalpy:

| substituent | molecule | product | bond dissociation enthalpy (kcal/mol) |
| --- | --- | --- | --- |
| tert-butyl | CC(C)(C)c1cccc(S(C)(=O)=O)c1 | CC(C)(C)c1[c]c(S(C)(=O)=O)ccc1 + [H] | 113.0 |
| acetyl | CC(=O)c1cccc(S(C)(=O)=O)c1 | CC(=O)c1[c]c(S(C)(=O)=O)ccc1 + [H] | 113.6 |
| cyclopropyl | CS(=O)(=O)c1cccc(C2CC2)c1 | CS(=O)(=O)c1[c]c(C2CC2)ccc1 + [H] | 113.8 |
| vinyl | C=Cc1cccc(S(C)(=O)=O)c1 | C=Cc1[c]c(S(C)(=O)=O)ccc1 + [H] | 113.9 |
| phenyl | CS(=O)(=O)c1cccc(-c2ccccc2)c1 | CS(=O)(=O)c1[c]c(-c2ccccc2)ccc1 + [H] | 114.1 |
| methyl | Cc1cccc(S(C)(=O)=O)c1 | Cc1[c]c(S(C)(=O)=O)ccc1 + [H] | 114.2 |
| aminomethyl | CS(=O)(=O)c1cccc(CN)c1 | CS(=O)(=O)c1[c]c(CN)ccc1 + [H] | 114.2 |
| hydroxymethyl | CS(=O)(=O)c1cccc(CO)c1 | CS(=O)(=O)c1[c]c(CO)ccc1 + [H] | 114.3 |
| benzyl | CS(=O)(=O)c1cccc(Cc2ccccc2)c1 | CS(=O)(=O)c1[c]c(Cc2ccccc2)ccc1 + [H] | 114.3 |
| mercapto | CS(=O)(=O)c1cccc(S)c1 | CS(=O)(=O)c1[c]c(S)ccc1 + [H] | 114.6 |
| amino | CS(=O)(=O)c1cccc(N)c1 | CS(=O)(=O)c1[c]c(N)ccc1 + [H] | 115.1 |
| formyl | CS(=O)(=O)c1cccc(C=O)c1 | CS(=O)(=O)c1[c]c(C=O)ccc1 + [H] | 115.1 |
| hydroxy | CS(=O)(=O)c1cccc(O)c1 | CS(=O)(=O)c1[c]c(O)ccc1 + [H] | 115.3 |
| methoxycarbonyl | COC(=O)c1cccc(S(C)(=O)=O)c1 | COC(=O)c1[c]c(S(C)(=O)=O)ccc1 + [H] | 115.3 |
| carboxy | CS(=O)(=O)c1cccc(C(=O)O)c1 | CS(=O)(=O)c1[c]c(C(=O)O)ccc1 + [H] | 115.4 |
| ethynyl | C#Cc1cccc(S(C)(=O)=O)c1 | C#Cc1[c]c(S(C)(=O)=O)ccc1 + [H] | 115.6 |
| bromo | CS(=O)(=O)c1cccc(Br)c1 | CS(=O)(=O)c1[c]c(Br)ccc1 + [H] | 115.7 |
| trifluoromethyl | CS(=O)(=O)c1cccc(C(F)(F)F)c1 | CS(=O)(=O)c1[c]c(C(F)(F)F)ccc1 + [H] | 115.8 |
| cyano | CS(=O)(=O)c1cccc(C#N)c1 | CS(=O)(=O)c1[c]c(C#N)ccc1 + [H] | 116.1 |
| nitro | CS(=O)(=O)c1cccc([N+](=O)[O-])c1 | CS(=O)(=O)c1[c]c([N+](=O)[O-])ccc1 + [H] | 117.0 |

Hydrogenation of the C=O bond with [H][H]:

| substituent | molecule | product | reaction enthalpy (kcal/mol) |
| --- | --- | --- | --- |
| nitro | O=C(CBr)C[N+](=O)[O-] | O=[N+]([O-])CC(O)CBr | -22.0 |
| acetamido | CC(=O)NCC(=O)CBr | CC(=O)NCC(O)CBr | -20.9 |
| bromo | O=C(CBr)CBr | OC(CBr)CBr | -20.5 |
| cyano | N#CCC(=O)CBr | N#CCC(O)CBr | -20.5 |
| trifluoromethyl | O=C(CBr)CC(F)(F)F | OC(CBr)CC(F)(F)F | -20.1 |
| carbamoyl | NC(=O)CC(=O)CBr | NC(=O)CC(O)CBr | -20.0 |
| carboxy | O=C(O)CC(=O)CBr | O=C(O)CC(O)CBr | -20.0 |
| methoxycarbonyl | COC(=O)CC(=O)CBr | COC(=O)CC(O)CBr | -19.8 |
| ethynyl | C#CCC(=O)CBr | C#CCC(O)CBr | -19.6 |
| acetoxy | CC(=O)OCC(=O)CBr | CC(=O)OCC(O)CBr | -19.4 |
| dimethylamino | CN(C)CC(=O)CBr | CN(C)CC(O)CBr | -19.3 |
| mercapto | O=C(CS)CBr | OC(CS)CBr | -19.0 |
| aminomethyl | NCCC(=O)CBr | NCCC(O)CBr | -18.9 |
| vinyl | C=CCC(=O)CBr | C=CCC(O)CBr | -18.6 |
| hydroxy | O=C(CO)CBr | OCC(O)CBr | -18.6 |
| 4-methoxyphenyl | COc1ccc(CC(=O)CBr)cc1 | COc1ccc(CC(O)CBr)cc1 | -18.1 |
| methyl | CCC(=O)CBr | CCC(O)CBr | -17.7 |
| hydroxymethyl | O=C(CBr)CCO | OCCC(O)CBr | -17.6 |
| ethyl | CCCC(=O)CBr | CCCC(O)CBr | -17.6 |
| carboxymethyl | O=C(O)CCC(=O)CBr | O=C(O)CCC(O)CBr | -16.9 |

Loss of hydrogen from the alcohol:

| substituent | molecule | product | reaction enthalpy (kcal/mol) |
| --- | --- | --- | --- |
| cyclopropyl | O=CC(O)C(=O)OCC1CC1 | O=CC(=O)C(=O)OCC1CC1 + [H][H] | 27.6 |
| methyl | CCOC(=O)C(O)C=O | CCOC(=O)C(=O)C=O + [H][H] | 27.7 |
| isopropyl | CC(C)COC(=O)C(O)C=O | CC(C)COC(=O)C(=O)C=O + [H][H] | 27.8 |
| vinyl | C=CCOC(=O)C(O)C=O | C=CCOC(=O)C(=O)C=O + [H][H] | 27.8 |
| methylthio | CSCOC(=O)C(O)C=O | CSCOC(=O)C(=O)C=O + [H][H] | 27.9 |
| phenyl | O=CC(O)C(=O)OCc1ccccc1 | O=CC(=O)C(=O)OCc1ccccc1 + [H][H] | 28.0 |
| ethynyl | C#CCOC(=O)C(O)C=O | C#CCOC(=O)C(=O)C=O + [H][H] | 28.0 |
| dimethylamino | CN(C)COC(=O)C(O)C=O | CN(C)COC(=O)C(=O)C=O + [H][H] | 28.0 |
| methoxy | COCOC(=O)C(O)C=O | COCOC(=O)C(=O)C=O + [H][H] | 28.1 |
| mercapto | O=CC(O)C(=O)OCS | O=CC(=O)C(=O)OCS + [H][H] | 28.2 |
| trifluoromethyl | O=CC(O)C(=O)OCC(F)(F)F | O=CC(=O)C(=O)OCC(F)(F)F + [H][H] | 28.3 |
| fluoro | O=CC(O)C(=O)OCF | O=CC(=O)C(=O)OCF + [H][H] | 28.4 |
| carbamoyl | NC(=O)COC(=O)C(O)C=O | NC(=O)COC(=O)C(=O)C=O + [H][H] | 28.7 |
| cyano | N#CCOC(=O)C(O)C=O | N#CCOC(=O)C(=O)C=O + [H][H] | 28.7 |
| bromo | O=CC(O)C(=O)OCBr | O=CC(=O)C(=O)OCBr + [H][H] | 28.7 |
| carboxy | O=CC(O)C(=O)OCC(=O)O | O=CC(=O)C(=O)OCC(=O)O + [H][H] | 28.9 |
| methylsulfonyl | CS(=O)(=O)COC(=O)C(O)C=O | CS(=O)(=O)COC(=O)C(=O)C=O + [H][H] | 29.4 |
| methoxycarbonyl | COC(=O)COC(=O)C(O)C=O | COC(=O)COC(=O)C(=O)C=O + [H][H] | 29.6 |
| chloro | O=CC(O)C(=O)OCCl | O=CC(=O)C(=O)OCCl + [H][H] | 29.9 |
| nitro | O=CC(O)C(=O)OC[N+](=O)[O-] | O=CC(=O)C(=O)OC[N+](=O)[O-] + [H][H] | 29.9 |